Conformers, computed (gas phase, atoms numbered as in the SMILES, hydrogens last, machine-learned potential, ±0.4 kJ/mol)

**C[C@H](CCCN)N(C)C**

{"conformer": "1", "shape": "C1-C2-C3-C4 178°; C2-C3-C4-C5 173°; C3-C4-C5-N6 -67°; C4-C5-N6-H20 -69°; C1-C2-N7-C8 -66°", "delta_e_kj_per_mol": 0.00}
{"conformer": "2", "shape": "C1-C2-C3-C4 -176°; C2-C3-C4-C5 -58°; C3-C4-C5-N6 -174°; C4-C5-N6-H20 -179°; C1-C2-N7-C8 57°", "delta_e_kj_per_mol": 0.72}
{"conformer": "3", "shape": "C1-C2-C3-C4 149°; C2-C3-C4-C5 57°; C3-C4-C5-N6 56°; C4-C5-N6-H20 -82°; C1-C2-N7-C8 -78°", "delta_e_kj_per_mol": 0.87}
{"conformer": "4", "shape": "C1-C2-C3-C4 175°; C2-C3-C4-C5 178°; C3-C4-C5-N6 63°; C4-C5-N6-H20 173°; C1-C2-N7-C8 54°", "delta_e_kj_per_mol": 1.21}
{"conformer": "5", "shape": "C1-C2-C3-C4 -68°; C2-C3-C4-C5 177°; C3-C4-C5-N6 62°; C4-C5-N6-H20 169°; C1-C2-N7-C8 -58°", "delta_e_kj_per_mol": 2.53}

**C[C@H](CCCO)C(=O)OO**

{"conformer": "1", "shape": "C1-C2-C3-C4 179°; C2-C3-C4-C5 177°; C3-C4-C5-O6 -60°; C4-C5-O6-H21 -61°; C1-C2-C7-O8 67°; hydrogen bond O10-H···O8 1.83 Å", "delta_e_kj_per_mol": 0.00}
{"conformer": "2", "shape": "C1-C2-C3-C4 180°; C2-C3-C4-C5 -175°; C3-C4-C5-O6 63°; C4-C5-O6-H21 180°; C1-C2-C7-O8 -107°; hydrogen bond O10-H···O8 1.82 Å", "delta_e_kj_per_mol": 2.68}
{"conformer": "3", "shape": "C1-C2-C3-C4 62°; C2-C3-C4-C5 173°; C3-C4-C5-O6 -64°; C4-C5-O6-H21 179°; C1-C2-C7-O8 53°; hydrogen bond O10-H···O8 1.83 Å", "delta_e_kj_per_mol": 2.92}
{"conformer": "4", "shape": "C1-C2-C3-C4 -52°; C2-C3-C4-C5 -66°; C3-C4-C5-O6 72°; C4-C5-O6-H21 -166°; C1-C2-C7-O8 -26°; hydrogen bond O10-H···O8 1.80 Å", "delta_e_kj_per_mol": 2.95}
{"conformer": "5", "shape": "C1-C2-C3-C4 61°; C2-C3-C4-C5 64°; C3-C4-C5-O6 -75°; C4-C5-O6-H21 -179°; C1-C2-C7-O8 54°; hydrogen bond O10-H···O8 1.83 Å", "delta_e_kj_per_mol": 3.26}

**C[C@H](CCCO)C(F)(F)F**

{"conformer": "1", "shape": "C1-C2-C3-C4 64°; C2-C3-C4-C5 176°; C3-C4-C5-O6 63°; C4-C5-O6-H21 -179°; C1-C2-C7-F8 62°", "delta_e_kj_per_mol": 0.00}
{"conformer": "2", "shape": "C1-C2-C3-C4 59°; C2-C3-C4-C5 56°; C3-C4-C5-O6 55°; C4-C5-O6-H21 177°; C1-C2-C7-F8 -59°", "delta_e_kj_per_mol": 0.72}
{"conformer": "3", "shape": "C1-C2-C3-C4 64°; C2-C3-C4-C5 175°; C3-C4-C5-O6 179°; C4-C5-O6-H21 -180°; C1-C2-C7-F8 -58°", "delta_e_kj_per_mol": 0.94}
{"conformer": "4", "shape": "C1-C2-C3-C4 64°; C2-C3-C4-C5 174°; C3-C4-C5-O6 -61°; C4-C5-O6-H21 -68°; C1-C2-C7-F8 63°", "delta_e_kj_per_mol": 1.46}
{"conformer": "5", "shape": "C1-C2-C3-C4 -60°; C2-C3-C4-C5 175°; C3-C4-C5-O6 -63°; C4-C5-O6-H21 -179°; C1-C2-C7-F8 56°", "delta_e_kj_per_mol": 2.47}

**C[C@H](CCCO)C1CC1**

{"conformer": "1", "shape": "C1-C2-C3-C4 63°; C2-C3-C4-C5 177°; C3-C4-C5-O6 -66°; C4-C5-O6-H20 66°; C1-C2-C7-C8 -153°", "delta_e_kj_per_mol": 0.00}
{"conformer": "2", "shape": "C1-C2-C3-C4 63°; C2-C3-C4-C5 176°; C3-C4-C5-O6 -180°; C4-C5-O6-H20 -180°; C1-C2-C7-C8 -153°", "delta_e_kj_per_mol": 0.24}
{"conformer": "3", "shape": "C1-C2-C3-C4 174°; C2-C3-C4-C5 -178°; C3-C4-C5-O6 179°; C4-C5-O6-H20 180°; C1-C2-C7-C8 -147°", "delta_e_kj_per_mol": 0.29}
{"conformer": "4", "shape": "C1-C2-C3-C4 59°; C2-C3-C4-C5 57°; C3-C4-C5-O6 55°; C4-C5-O6-H20 60°; C1-C2-C7-C8 -153°", "delta_e_kj_per_mol": 0.42}
{"conformer": "5", "shape": "C1-C2-C3-C4 175°; C2-C3-C4-C5 -65°; C3-C4-C5-O6 -58°; C4-C5-O6-H20 -180°; C1-C2-C7-C8 -74°", "delta_e_kj_per_mol": 0.74}

**C[C@H](CCCO)Cc1ccccc1**

{"conformer": "1", "shape": "C1-C2-C3-C4 -58°; C2-C3-C4-C5 -166°; C3-C4-C5-O6 72°; C4-C5-O6-H24 -56°; C1-C2-C7-C8 -178°", "delta_e_kj_per_mol": 0.00}
{"conformer": "2", "shape": "C1-C2-C3-C4 63°; C2-C3-C4-C5 174°; C3-C4-C5-O6 178°; C4-C5-O6-H24 179°; C1-C2-C7-C8 -174°", "delta_e_kj_per_mol": 1.07}
{"conformer": "3", "shape": "C1-C2-C3-C4 170°; C2-C3-C4-C5 175°; C3-C4-C5-O6 -67°; C4-C5-O6-H24 176°; C1-C2-C7-C8 61°", "delta_e_kj_per_mol": 1.22}
{"conformer": "4", "shape": "C1-C2-C3-C4 63°; C2-C3-C4-C5 172°; C3-C4-C5-O6 -61°; C4-C5-O6-H24 -66°; C1-C2-C7-C8 -63°", "delta_e_kj_per_mol": 1.46}
{"conformer": "5", "shape": "C1-C2-C3-C4 172°; C2-C3-C4-C5 -174°; C3-C4-C5-O6 -63°; C4-C5-O6-H24 180°; C1-C2-C7-C8 -62°", "delta_e_kj_per_mol": 1.58}